Calculated proton affinities of COC(=O)N1CC(N(C)C)CC1=O (gas phase, 298.15 K, from a machine-learned potential, ±0.6 kcal/mol)

| ion formed | atom | proton affinity (kcal/mol) |
| --- | --- | --- |
| COC(=O)N1CC([NH+](C)C)CC1=O | N | 221.4 |
| COC(=O)N1CC(N(C)C)CC1=[OH+] | O | 218.6 |
| COC(=[OH+])N1CC(N(C)C)CC1=O | O | 216.5 |